Reaction enthalpies from bond strengths, calculated (isolated molecules, 298.15 K, bond dissociation enthalpies in kJ/mol, ±1.9 kJ/mol)

C#Cc1nc(N)cs1 + hydrogen ([H][H]) -> Nc1cscn1 + acetylene (C#C)
Broken: C-C in C#Cc1nc(N)cs1 575, H-H in hydrogen ([H][H]) 435
Formed: C-H in Nc1cscn1 469, C-H in acetylene (C#C) 557
ΔH = 1010 - 1026 = -16 kJ/mol

Nc1nnc[nH]1 + hydrogen peroxide (OO) -> water (O) + ONc1nnc[nH]1
Broken: H-N in Nc1nnc[nH]1 369, O-O in hydrogen peroxide (OO) 210
Formed: H-O in water (O) 496, N-O in ONc1nnc[nH]1 195
ΔH = 579 - 691 = -112 kJ/mol

CC(=S)Cl + hydrogen bromide (Br) -> CC(=S)Br + hydrogen chloride (Cl)
Broken: C-Cl in CC(=S)Cl 332, Br-H in hydrogen bromide (Br) 365
Formed: C-Br in CC(=S)Br 271, Cl-H in hydrogen chloride (Cl) 431
ΔH = 697 - 702 = -5 kJ/mol